A molecule relaxed and distorted: calculated positions (Å); atoms in the order of the SMILES, hydrogens last

CC(C)C[C@H](N)S

8.84 eV higher:
C1: at (-0.67, 0.70, -1.67)
C2: at (0.07, -0.47, -1.07)
C3: at (1.19, -1.32, -1.69)
C4: at (0.63, -0.18, 0.47)
C5: at (-0.55, 0.61, 1.32)
N6: at (0.24, 0.98, 2.53)
S7: at (-1.84, -0.53, 1.55)
H8: at (0.33, 1.54, -1.57)
H9: at (-1.35, 1.17, -1.21)
H10: at (-0.83, 0.44, -2.70)
H11: at (-0.69, -1.19, -0.81)
H12: at (0.77, -1.64, -2.59)
H13: at (1.86, -0.52, -1.85)
H14: at (1.38, -1.89, -1.16)
H15: at (1.18, 0.40, 0.33)
H16: at (0.98, -0.96, 0.98)
H17: at (-0.61, 1.67, 0.91)
H18: at (-0.23, 1.48, 3.07)
H19: at (0.59, 0.14, 3.07)
H20: at (-2.45, 0.46, 2.49)

Relaxed:
C1: at (-0.51, 0.67, -1.71)
C2: at (0.01, -0.54, -0.94)
C3: at (1.09, -1.26, -1.74)
C4: at (0.57, -0.15, 0.42)
C5: at (-0.38, 0.59, 1.36)
N6: at (0.31, 0.93, 2.57)
S7: at (-1.88, -0.48, 1.59)
H8: at (0.27, 1.42, -1.80)
H9: at (-1.37, 1.12, -1.21)
H10: at (-0.82, 0.38, -2.71)
H11: at (-0.82, -1.24, -0.79)
H12: at (0.71, -1.58, -2.71)
H13: at (1.94, -0.60, -1.92)
H14: at (1.45, -2.14, -1.21)
H15: at (1.44, 0.50, 0.29)
H16: at (0.92, -1.05, 0.94)
H17: at (-0.72, 1.51, 0.89)
H18: at (-0.28, 1.47, 3.19)
H19: at (0.59, 0.09, 3.07)
H20: at (-2.51, 0.36, 2.42)